**Deprotonation enthalpies (calculated, isolated molecules, 298.15 K, ±0.02 eV)**

C=CC(NC=CP(C)C)C(=C)C

ion formed,atom,deprotonation enthalpy (eV)
C=CC([N-]C=CP(C)C)C(=C)C,N,15.435

C=CC(NC=CP(C)C)c1ccc(N)cc1

ion formed,atom,deprotonation enthalpy (eV)
C=CC([N-]C=CP(C)C)c1ccc(N)cc1,N,15.433
C=CC(NC=CP(C)C)c1ccc([NH-])cc1,N,15.554

C=CC(NC=CS(C)(=O)=O)B(O)O

ion formed,atom,deprotonation enthalpy (eV)
C=CC(NC=CS(C)(=O)=O)B([O-])O,O,14.588
C=CC([N-]C=CS(C)(=O)=O)B(O)O,N,14.604
C=CC(NC=CS([CH2-])(=O)=O)B(O)O,C,15.702

C=CC(NC=CS(C)=O)C(N)=O

ion formed,atom,deprotonation enthalpy (eV)
C=CC([N-]C=CS(C)=O)C(N)=O,N,14.996
C=CC(NC=CS(C)=O)C([NH-])=O,N,15.098
C=C[C-](NC=CS(C)=O)C(N)=O,C,15.156
C=CC(NC=CS([CH2-])=O)C(N)=O,C,15.717

C=CC(NC=CS)C(F)F

ion formed,atom,deprotonation enthalpy (eV)
C=CC(NC=C[S-])C(F)F,S,14.725
C=CC([N-]C=CS)C(F)F,N,15.217

C=CC(NC=CSC)C(=O)OC

ion formed,atom,deprotonation enthalpy (eV)
C=C[C-](NC=CSC)C(=O)OC,C,15.019
C=CC([N-]C=CSC)C(=O)OC,N,15.427